## Computed enthalpies of isomers (gas phase, 298.15 K)

### C9H13N3 (±0.9 kJ/mol)

isomer: ΔH relative to the lowest isomer listed (kJ/mol)
C/N=C(/CN)c1ccc(N)cc1: 0.0
C/N=C(\CN)c1ccc(N)cc1: 5.2

### C7H14N2O2 (±2 kJ/mol)

CC(C)CNC(=O)NCC=O: 0.0
CC(=O)N1CCN(CO)CC1: 52.2
CN(C)[C@H]1C[C@@H](CN)OC1=O: 70.0
CC(=O)NC/C(O)=C/N(C)C: 85.8
CO[C@H](N)C(=O)NCC1CC1: 130.0
ON[C@H]1C[C@H]2NCC[C@H]2CO1: 235.0

### C6H10FNO (±1.7 kJ/mol)

CN(C)CC(=C=O)CF: 0.0
CN(C)C(=C=O)CCF: 20.1
O/N=C(\CF)C1CCC1: 88.9

### C14H18F3N3O (±4 kJ/mol)

NC(=O)[C@H]1C[C@H](C(F)(F)F)CCC[C@@H]1/C=C/c1cn[nH]c1: 0.0
COc1cnnc2c1[C@H](C(F)(F)F)[C@H]1[C@@H](CN)CC[C@H]1C2: 97.1
C=C[C@H]1N[C@@H]2CC[C@@H](C#N)C[C@@]2(OC(F)(F)F)CN1C=C: 123.0
C#C[C@]1(C(=C)C#N)[C@@H](C)CC(F)(F)[C@H](O)[C@H]1[C@@](N)(F)CN: 230.7
CC(C)(CC(F)(F)F)/C(=N\OCc1cnccn1)C1CC1: 271.3

### C10H23BNO5PS (±1.2 kJ/mol)

COB(O)[C@]1(S(C)(=O)=O)CCNC[C@@H]1[P@@](C)CCO: 0.0
COB(O)[C@]1(S(C)(=O)=O)CCNC[C@@H]1[P@](C)CCO: 3.6
COB(O)[C@]1(S(C)(=O)=O)CCNC[C@H]1[P@@](C)CCO: 5.5
COB(O)[C@]1(S(C)(=O)=O)CCNC[C@H]1[P@](C)CCO: 10.2

### C13H13NO2 (±1.1 kJ/mol)

C/C=C/C=C/C=C/c1ccc([N+](=O)[O-])cc1: 0.0
C/C=C/C=C\C=C\c1ccc([N+](=O)[O-])cc1: 6.2
C/C=C/C=C/C=C\c1ccc([N+](=O)[O-])cc1: 10.4
C/C=C/C=C\C=C/c1ccc([N+](=O)[O-])cc1: 17.1